Calculated vibrations of Cc1nncc(N(O)CO)c1Br, C6H8BrN3O2 (isolated molecules, harmonic)

Frequencies (harmonic, cm-1): 63, 68, 105, 148, 160, 182, 218, 236, 268, 307, 326, 354, 379, 448, 502, 529, 560, 570, 624, 690, 775, 779, 866, 934, 974, 1025, 1048, 1062, 1063, 1088, 1108, 1132, 1220, 1271, 1335, 1362, 1374, 1405, 1415, 1424, 1445, 1487, 1491, 1505, 1556, 1603, 3051, 3075, 3117, 3163, 3164, 3235, 3821, 3829
Zero-point energy: 388 kJ/mol
Entropy at 298.15 K (vibrations below 60 cm^-1 counted as 60): 456.2 J/(mol K)
Rotational constants (GHz): 0.847, 0.639, 0.415